# Conformers, calculated (isolated molecules, atoms numbered as in the SMILES, hydrogens last, from a machine-learned potential, ±0.1 kcal/mol)

## CC[N@@]1[C@H](C(=O)Oc2cc3c(Cl)cccc3cc2C)[C@H]1C(C)(C)C

| conformer | shape | ΔE (kcal/mol) |
| --- | --- | --- |
| 1 | C1-C2-N3-C4 83°; N3-C4-C5-O6 129°; C4-C5-O7-C8 171°; C5-O7-C8-C9 108°; C4-C20-C21-C22 -107° | 0.00 |
| 2 | C1-C2-N3-C4 94°; N3-C4-C5-O6 141°; C4-C5-O7-C8 176°; C5-O7-C8-C9 108°; C4-C20-C21-C22 31° | 0.05 |
| 3 | C1-C2-N3-C4 96°; N3-C4-C5-O6 -27°; C4-C5-O7-C8 173°; C5-O7-C8-C9 107°; C4-C20-C21-C22 33° | 0.56 |
| 4 | C1-C2-N3-C4 -158°; N3-C4-C5-O6 154°; C4-C5-O7-C8 -176°; C5-O7-C8-C9 -106°; C4-C20-C21-C22 169° | 1.21 |
| 5 | C1-C2-N3-C4 -179°; N3-C4-C5-O6 -49°; C4-C5-O7-C8 -176°; C5-O7-C8-C9 -108°; C4-C20-C21-C22 -108° | 1.46 |

## CC[N@]1[C@H](C(=O)Oc2cc3c(Cl)cccc3cc2C)[C@@H]1C(C)(C)C

| conformer | shape | ΔE (kcal/mol) |
| --- | --- | --- |
| 1 | C1-C2-N3-C4 -83°; N3-C4-C5-O6 6°; C4-C5-O7-C8 -179°; C5-O7-C8-C9 -104°; C4-C20-C21-C22 101° | 0.00 |
| 2 | C1-C2-N3-C4 -85°; N3-C4-C5-O6 9°; C4-C5-O7-C8 178°; C5-O7-C8-C9 -104°; C4-C20-C21-C22 -145° | 0.01 |
| 3 | C1-C2-N3-C4 -83°; N3-C4-C5-O6 -45°; C4-C5-O7-C8 -177°; C5-O7-C8-C9 100°; C4-C20-C21-C22 -67° | 0.54 |
| 4 | C1-C2-N3-C4 -83°; N3-C4-C5-O6 -9°; C4-C5-O7-C8 -178°; C5-O7-C8-C9 75°; C4-C20-C21-C22 -147° | 1.01 |
| 5 | C1-C2-N3-C4 166°; N3-C4-C5-O6 -30°; C4-C5-O7-C8 -180°; C5-O7-C8-C9 75°; C4-C20-C21-C22 176° | 1.49 |

## CC(=O)OC/N=C\B(O)O

| conformer | shape | ΔE (kcal/mol) |
| --- | --- | --- |
| 1 | C1-C2-O4-C5 175°; C2-O4-C5-N6 -80°; O4-C5-N6-C7 130°; N6-C7-B8-O9 -52°; C7-B8-O9-H17 3°; hydrogen bond O9-H···O3 1.81 Å | 0.00 |
| 2 | C1-C2-O4-C5 175°; C2-O4-C5-N6 -79°; O4-C5-N6-C7 130°; N6-C7-B8-O9 -54°; C7-B8-O9-H17 3°; hydrogen bond O9-H···O3 1.83 Å | 2.54 |
| 3 | C1-C2-O4-C5 -174°; C2-O4-C5-N6 158°; O4-C5-N6-C7 -6°; N6-C7-B8-O9 96°; C7-B8-O9-H17 -11° | 4.17 |

18
CC(=O)OC/N=C\B(O)O conformer 1, 0.00 kcal/mol
C -0.2421 -2.3902 -2.1437
C -0.3190 -1.2659 -1.1609
O -0.3969 -0.0957 -1.4621
O -0.2903 -1.7152 0.0973
C -0.2543 -0.7132 1.1195
N 1.0962 -0.2197 1.2458
C 1.2744 1.0483 1.2322
B 0.2287 2.2280 0.9977
O -0.6123 2.2837 -0.0567
O 0.2676 3.2466 1.8970
H -0.4111 -2.0102 -3.1443
H -0.9740 -3.1535 -1.8925
H 0.7452 -2.8440 -2.0802
H -0.5102 -1.2455 2.0307
H -1.0073 0.0461 0.9030
H 2.3116 1.3504 1.3868
H -0.5528 1.5081 -0.6372
H -0.3534 3.9420 1.6676

18
CC(=O)OC/N=C\B(O)O conformer 2, 2.54 kcal/mol
C 1.9408 1.5562 2.0594
C 1.0540 1.0188 0.9818
O -0.1001 1.3422 0.8151
O 1.6970 0.1235 0.2227
C 0.9041 -0.5326 -0.7709
N 0.1235 -1.5686 -0.1344
C -1.1344 -1.6032 -0.3717
B -2.0453 -0.6204 -1.2443
O -2.0836 0.7086 -1.0436
O -2.8701 -1.1309 -2.2009
H 1.4519 2.3893 2.5503
H 2.8962 1.8608 1.6404
H 2.1316 0.7626 2.7797
H 1.6280 -1.0045 -1.4287
H 0.3246 0.2121 -1.3186
H -1.6451 -2.4376 0.1170
H -1.4728 1.0034 -0.3516
H -2.8005 -2.0796 -2.3015

18
CC(=O)OC/N=C\B(O)O conformer 3, 4.17 kcal/mol
C 2.2064 0.8822 -0.2075
C 1.6159 -0.4213 -0.6490
O 2.2277 -1.3924 -1.0029
O 0.2646 -0.3844 -0.5830
C -0.4256 -1.6200 -0.8416
N -1.7321 -1.6189 -0.2669
C -2.0943 -0.6429 0.4755
B -1.3009 0.6738 0.8745
O -1.4600 1.8593 0.2111
O -0.6140 0.6867 2.0490
H 1.6489 1.7150 -0.6284
H 3.2492 0.9241 -0.5001
H 2.1294 0.9414 0.8776
H -0.5083 -1.7555 -1.9186
H 0.1499 -2.4448 -0.4276
H -3.1015 -0.7512 0.8827
H -1.9555 1.7794 -0.6035
H -0.2999 1.5695 2.2587

## CS(=O)(=O)NC(=S)NC(F)(F)F

| conformer | shape | ΔE (kcal/mol) |
| --- | --- | --- |
| 1 | C1-S2-N5-C6 66°; S2-N5-C6-S7 -154°; N5-C6-N8-C9 179°; C6-N8-C9-F10 61°; hydrogen bond N8-H···O3 1.93 Å | 0.00 |
| 2 | C1-S2-N5-C6 -73°; S2-N5-C6-S7 16°; N5-C6-N8-C9 30°; C6-N8-C9-F10 172° | 3.24 |
| 3 | C1-S2-N5-C6 73°; S2-N5-C6-S7 -19°; N5-C6-N8-C9 178°; C6-N8-C9-F10 180° | 6.24 |

17
CS(=O)(=O)NC(=S)NC(F)(F)F conformer 1, 0.00 kcal/mol
C 0.5433 1.6801 -1.4906
S 1.1765 1.4558 0.1360
O 2.0770 0.3459 0.1040
O 1.5631 2.7141 0.6669
N -0.1392 0.9945 1.0315
C -0.8853 -0.1799 0.9185
S -2.4473 -0.2081 1.3991
N -0.1735 -1.2177 0.4003
C -0.6890 -2.5186 0.1958
F -1.7083 -2.5306 -0.6512
F -1.0814 -3.1106 1.3150
F 0.2985 -3.2443 -0.3285
H -0.1928 2.4781 -1.4712
H 1.3881 1.9497 -2.1194
H 0.1041 0.7439 -1.8260
H -0.6637 1.7645 1.4232
H 0.8297 -1.1168 0.2966

17
CS(=O)(=O)NC(=S)NC(F)(F)F conformer 2, 3.24 kcal/mol
C 1.0637 1.0332 2.3383
S -0.3369 1.2858 1.3124
O -0.1975 2.5164 0.6232
O -1.5188 0.9639 2.0397
N -0.2557 0.0189 0.2118
C 0.6261 -0.1276 -0.8220
S 2.0284 0.6971 -1.0073
N 0.2711 -1.1134 -1.7290
C -1.0500 -1.5028 -2.0266
F -1.0182 -2.3331 -3.0568
F -1.6226 -2.1323 -0.9909
F -1.8513 -0.4829 -2.3328
H 1.9515 1.0725 1.7135
H 1.0568 1.8510 3.0551
H 0.9576 0.0767 2.8403
H -1.0180 -0.6332 0.3325
H 0.9138 -1.1904 -2.5015

17
CS(=O)(=O)NC(=S)NC(F)(F)F conformer 3, 6.24 kcal/mol
C -2.7524 -0.2693 0.6062
S -1.9057 0.8686 -0.4264
O -2.2313 2.1978 -0.0256
O -2.0211 0.4488 -1.7756
N -0.3069 0.7489 0.0549
C 0.5781 -0.2828 -0.1833
S 0.1526 -1.8007 -0.5974
N 1.8713 0.1560 0.0159
C 3.0235 -0.6586 -0.0981
F 4.0709 0.1282 0.1632
F 3.0174 -1.6537 0.7712
F 3.2010 -1.1707 -1.3091
H -2.6271 0.0395 1.6392
H -3.7974 -0.2149 0.3097
H -2.3454 -1.2593 0.4231
H 0.0058 1.5847 0.5264
H 2.0668 1.1375 -0.0944

## CCCC(=O)N1C[C@@]1(N)Cl

| conformer | shape | ΔE (kcal/mol) |
| --- | --- | --- |
| 1 | C1-C2-C3-C4 -69°; C2-C3-C4-O5 -19°; C3-C4-N6-C7 -152°; C7-C8-N9-H20 93° | 0.00 |
| 2 | C1-C2-C3-C4 178°; C2-C3-C4-O5 -24°; C3-C4-N6-C7 -151°; C7-C8-N9-H20 -146° | 0.25 |
| 3 | C1-C2-C3-C4 71°; C2-C3-C4-O5 8°; C3-C4-N6-C7 -151°; C7-C8-N9-H20 -148° | 0.50 |
| 4 | C1-C2-C3-C4 -180°; C2-C3-C4-O5 16°; C3-C4-N6-C7 156°; C7-C8-N9-H20 -28° | 2.51 |
| 5 | C1-C2-C3-C4 -71°; C2-C3-C4-O5 -10°; C3-C4-N6-C7 154°; C7-C8-N9-H20 -29° | 2.62 |

## C[Si](C)(C)c1ccc(C(=O)O)[nH]1

| conformer | shape | ΔE (kcal/mol) |
| --- | --- | --- |
| 1 | C1-Si2-C5-C6 0°; C7-C8-C9-O10 -180°; C8-C9-O11-H24 -180° | 0.00 |
| 2 | C1-Si2-C5-C6 -179°; C7-C8-C9-O10 0°; C8-C9-O11-H24 -180° | 1.27 |
| 3 | C1-Si2-C5-C6 0°; C7-C8-C9-O10 0°; C8-C9-O11-H24 -180° | 1.29 |
| 4 | C1-Si2-C5-C6 0°; C7-C8-C9-O10 180°; C8-C9-O11-H24 0° | 4.11 |